# Computed bond strengths of CCCC=NCC(=O)O (gas phase, 298.15 K, ±0.5 kcal/mol)

bond,radicals formed,bond dissociation enthalpy (kcal/mol)
O-H,CCCC=NCC([O])=O + [H] (hydrogen atom),110.7
C-O,CCCC=NC[C]=O + [OH] (hydroxyl radical),109.7
C-H,[CH2]CCC=NCC(=O)O + [H] (hydrogen atom),101.5
C-H,C[CH]CC=NCC(=O)O + [H] (hydrogen atom),98.9
C-H,CCC[C]=NCC(=O)O + [H] (hydrogen atom),98.0
C-C,[CH2]CC + [CH]=NCC(=O)O,92.3
C-C,[CH3] (methyl radical) + [CH2]CC=NCC(=O)O,89.8
C-H,CC[CH]C=NCC(=O)O + [H] (hydrogen atom),87.2
C-H,CCCC=N[CH]C(=O)O + [H] (hydrogen atom),83.9
C-C,[CH2]N=CCCC + O=[C]O,80.4
C-C,[CH2]C (ethyl radical) + [CH2]C=NCC(=O)O,77.8
C-N,CCCC=[N] + [CH2]C(=O)O,70.1